Computed positions (Å), a relaxed molecule. Atoms in the order of the SMILES, hydrogens last

CC(C)C[C@@H](S)Cl

C5 [C@@H]: H17, S6, Cl7 clockwise seen from C4

atom	x (Å)	y (Å)	z (Å)
C1	0.111	-0.591	-2.080
C2	-0.035	-0.646	-0.564
C3	1.253	-1.148	0.077
C4	-0.428	0.737	-0.050
C5	-0.615	0.843	1.453
S6	-1.031	2.550	1.853
Cl7	-1.881	-0.301	2.020
H8	0.909	0.098	-2.364
H9	0.360	-1.573	-2.481
H10	-0.810	-0.255	-2.556
H11	-0.840	-1.341	-0.318
H12	2.067	-0.440	-0.092
H13	1.547	-2.103	-0.355
H14	1.146	-1.295	1.152
H15	0.355	1.452	-0.325
H16	-1.350	1.064	-0.537
H17	0.282	0.558	1.989
H18	-1.040	2.391	3.181